## Geometry of CC(=O)[C@@H]1CCN[C@@H]2CCCCS[C@H]2C1, C12H21NOS, calculated (isolated molecules, Å, at the energy minimum)

Rotational constants (GHz): 0.889, 0.378, 0.284

36
CC(=O)[C@@H]1CCN[C@@H]2CCCCS[C@H]2C1 C12H21NOS
H 3.402 -0.942 -0.157
C 2.953 0.943 -1.093
C -2.686 -0.317 -0.831
H -2.348 -0.144 -2.930
H -1.565 0.121 3.190
N -0.505 -0.467 -2.032
H 1.247 -1.342 0.158
H -3.621 0.247 -0.841
H 3.303 1.372 1.810
H -0.688 -1.440 1.701
H 3.754 1.107 -1.815
C 0.451 0.198 -1.145
C 1.802 0.279 -1.849
H 2.647 1.930 -0.737
H 3.207 -0.351 2.149
H 0.115 1.225 -0.943
H -1.015 -1.999 0.067
C -2.638 0.146 2.997
C -2.009 -0.158 0.525
C -2.973 -0.461 1.658
C 3.515 0.120 0.069
H 1.645 0.829 -2.781
H -2.953 -1.367 -0.952
H -2.935 1.196 2.977
H -1.663 0.874 0.666
H -1.765 1.235 -1.997
H 2.101 -0.737 -2.129
H -0.151 -0.433 -2.978
O -3.954 -1.155 1.499
H -3.184 -0.362 3.786
C -0.805 -1.113 0.666
C -1.837 0.136 -2.008
C 2.917 0.422 1.439
S 1.116 0.636 1.494
H 4.590 0.292 0.154
C 0.529 -0.521 0.214